Bonds broken and formed (computed, gas phase, 298.15 K, bond dissociation enthalpies in kJ/mol, machine-learned potential, ±1.8 kJ/mol)

NCN=CCBr + hydrogen, [H][H] → CN=CCBr + ammonia, N; broken C-N in NCN=CCBr 318, H-H in hydrogen, [H][H] 435; formed C-H in CN=CCBr 369, N-H in ammonia, N 449; ΔH 753 - 818 = -65 kJ/mol